Electron affinities of radicals, computed (isolated molecules, 298.15 K, machine-learned potential, ±2 kJ/mol):

radical,anion,electron affinity (kJ/mol)
NC1CCC[N]C1,NC1CCC[N-]C1,90
[NH]C1CCCNC1,[NH-]C1CCCNC1,99
N[C](CO)C(=O)OCCO,N[C-](CO)C(=O)OCCO,166
[NH]C(CO)C(=O)OCCO,[NH-]C(CO)C(=O)OCCO,170
COC(=O)CC[C](C)S(C)(=O)=O,COC(=O)CC[C-](C)S(C)(=O)=O,180
NCC([CH]C(=O)O)c1ccccc1,NCC([CH-]C(=O)O)c1ccccc1,203
COC(=O)[CH]CC(C)S(C)(=O)=O,COC(=O)[CH-]CC(C)S(C)(=O)=O,212
[CH2]S(=O)(=O)C(C)CCC(=O)OC,[CH2-]S(=O)(=O)C(C)CCC(=O)OC,219
NC(CO)C(=O)OCC[O],NC(CO)C(=O)OCC[O-],223
[CH2]C(=O)CCOC(=O)C=C[N+](=O)[O-],[CH2-]C(=O)CCOC(=O)C=C[N+](=O)[O-],225
[O]Cc1ccc(C=O)cc1,O=Cc1ccc(C[O-])cc1,241
C#CC([NH])(C#N)CO,C#CC([NH-])(C#N)CO,243
CC(=O)[CH]COC(=O)C=C[N+](=O)[O-],CC(=O)[CH-]COC(=O)C=C[N+](=O)[O-],253
C#CC(N)(C#N)C[O],C#CC(N)(C#N)C[O-],283
NC(C[O])C(=O)OCCO,NC(C[O-])C(=O)OCCO,298
NCC(CC([O])=O)c1ccccc1,NCC(CC(=O)[O-])c1ccccc1,351
[C]#CC(N)(C#N)CO,[C-]#CC(N)(C#N)CO,383